## Calculated conformers (isolated molecules, atoms numbered as in the SMILES, hydrogens last, ±0.4 kJ/mol)

### CCO[C@H]1CC[C@H](OC)N1

conformer,shape,ΔE (kJ/mol)
1,C1-C2-O3-C4 -174°; C2-O3-C4-C5 175°; C6-C7-O8-C9 -178°,0.00
2,C1-C2-O3-C4 -178°; C2-O3-C4-C5 -180°; C6-C7-O8-C9 174°,0.51
3,C1-C2-O3-C4 -176°; C2-O3-C4-C5 176°; C6-C7-O8-C9 -58°,2.90
4,C1-C2-O3-C4 177°; C2-O3-C4-C5 82°; C6-C7-O8-C9 -60°,2.92
5,C1-C2-O3-C4 -175°; C2-O3-C4-C5 -59°; C6-C7-O8-C9 178°,3.78

### CCO[C@H]1CC[C@@H](OC)S1

conformer,shape,ΔE (kJ/mol)
1,C1-C2-O3-C4 -178°; C2-O3-C4-C5 174°; C6-C7-O8-C9 -177°,0.00
2,C1-C2-O3-C4 -178°; C2-O3-C4-C5 176°; C6-C7-O8-C9 58°,4.95
3,C1-C2-O3-C4 -157°; C2-O3-C4-C5 -57°; C6-C7-O8-C9 -176°,5.31
4,C1-C2-O3-C4 -75°; C2-O3-C4-C5 179°; C6-C7-O8-C9 -173°,5.60
5,C1-C2-O3-C4 70°; C2-O3-C4-C5 154°; C6-C7-O8-C9 -177°,7.73

### CCO[C@H]1CC[C@H](O[C@H]2S[C@@H]2C#Cc2ccccc2)c2cn[nH]c21

conformer,shape,ΔE (kJ/mol)
1,C1-C2-O3-C4 173°; C2-O3-C4-C5 72°; C6-C7-O8-C9 66°; C7-O8-C9-S10 72°,0.00
2,C1-C2-O3-C4 175°; C2-O3-C4-C5 77°; C6-C7-O8-C9 177°; C7-O8-C9-S10 95°,0.65
3,C1-C2-O3-C4 177°; C2-O3-C4-C5 79°; C6-C7-O8-C9 176°; C7-O8-C9-S10 95°,0.79
4,C1-C2-O3-C4 179°; C2-O3-C4-C5 79°; C6-C7-O8-C9 74°; C7-O8-C9-S10 74°,1.31
5,C1-C2-O3-C4 -171°; C2-O3-C4-C5 -60°; C6-C7-O8-C9 76°; C7-O8-C9-S10 75°,5.15

### CCO[C@H]1CC[C@H](O[C@@H]2S[C@H]2C#Cc2ccccc2)c2cn[nH]c21

conformer,shape,ΔE (kJ/mol)
1,C1-C2-O3-C4 -171°; C2-O3-C4-C5 -59°; C6-C7-O8-C9 -179°; C7-O8-C9-S10 -74°,0.00
2,C1-C2-O3-C4 -64°; C2-O3-C4-C5 -177°; C6-C7-O8-C9 -179°; C7-O8-C9-S10 -72°,2.94
3,C1-C2-O3-C4 176°; C2-O3-C4-C5 78°; C6-C7-O8-C9 73°; C7-O8-C9-S10 -97°,4.83
4,C1-C2-O3-C4 84°; C2-O3-C4-C5 82°; C6-C7-O8-C9 175°; C7-O8-C9-S10 -69°,7.77
5,C1-C2-O3-C4 84°; C2-O3-C4-C5 85°; C6-C7-O8-C9 75°; C7-O8-C9-S10 -96°,9.22

### CCO[C@H]1CC[C@@H](Oc2ccccn2)NC1

conformer,shape,ΔE (kJ/mol)
1,C1-C2-O3-C4 -174°; C2-O3-C4-C5 164°; C6-C7-O8-C9 -170°; C7-O8-C9-C10 179°; O3 on C4 equatorial; O8 on C7 axial,0.00
2,C1-C2-O3-C4 82°; C2-O3-C4-C5 84°; C6-C7-O8-C9 -169°; C7-O8-C9-C10 178°; O3 on C4 equatorial; O8 on C7 axial,4.97
3,C1-C2-O3-C4 168°; C2-O3-C4-C5 -71°; C6-C7-O8-C9 -171°; C7-O8-C9-C10 -180°; O3 on C4 equatorial; O8 on C7 axial,10.12
4,C1-C2-O3-C4 -176°; C2-O3-C4-C5 172°; C6-C7-O8-C9 -168°; C7-O8-C9-C10 174°,20.18
5,C1-C2-O3-C4 -174°; C2-O3-C4-C5 173°; C6-C7-O8-C9 -78°; C7-O8-C9-C10 -177°,27.96

### CCO[C@H]1CC[C@H]([P@](C)CP(C)C)CN1

conformer,shape,ΔE (kJ/mol)
1,C1-C2-O3-C4 -176°; C2-O3-C4-C5 169°; C6-C7-P8-C9 60°; C7-P8-C10-P11 -178°; P8-C10-P11-C12 76°; O3 on C4 equatorial; P8 on C7 equatorial,0.00
2,C1-C2-O3-C4 -179°; C2-O3-C4-C5 170°; C6-C7-P8-C9 62°; C7-P8-C10-P11 -70°; P8-C10-P11-C12 -172°,11.21
3,C1-C2-O3-C4 85°; C2-O3-C4-C5 87°; C6-C7-P8-C9 57°; C7-P8-C10-P11 -179°; P8-C10-P11-C12 75°; O3 on C4 equatorial; P8 on C7 equatorial,12.99
4,C1-C2-O3-C4 69°; C2-O3-C4-C5 135°; C6-C7-P8-C9 60°; C7-P8-C10-P11 -177°; P8-C10-P11-C12 77°; O3 on C4 equatorial; P8 on C7 equatorial,13.13
5,C1-C2-O3-C4 173°; C2-O3-C4-C5 68°; C6-C7-P8-C9 46°; C7-P8-C10-P11 -177°; P8-C10-P11-C12 176°,16.77